## Computed electron affinities of radicals (gas phase, 298.15 K, from a machine-learned potential, ±0.4 kcal/mol)

radical: anion, electron affinity (kcal/mol)
[NH]CCOB(O)O: [NH-]CCOB(O)O, 24.9
NCCOB([O])O: NCCOB([O-])O, 77.9
NCOB([O])O: NCOB([O-])O, 79.3